# Bond dissociation enthalpies of CS(=O)(=O)N1CCC(c2ccccc2)CC1, calculated (isolated molecules, 298.15 K, ±0.6 kcal/mol)

bond,radicals formed,bond dissociation enthalpy (kcal/mol)
C-H,CS(=O)(=O)N1CCC(c2cc[c]cc2)CC1 + [H],113.0
C-H,CS(=O)(=O)N1CCC(c2c[c]ccc2)CC1 + [H],112.6
C-H,CS(=O)(=O)N1CCC(c2[c]cccc2)CC1 + [H],112.1
C-H,[CH2]S(=O)(=O)N1CCC(c2ccccc2)CC1 + [H],103.4
C-C,CS(=O)(=O)N1CC[CH]CC1 + [c]1ccccc1,102.3
C-H,CS(=O)(=O)N1C[CH]C(c2ccccc2)CC1 + [H],100.7
C-H,CS(=O)(=O)N1[CH]CC(c2ccccc2)CC1 + [H],94.6
C-H,CS(=O)(=O)N1CC[C](c2ccccc2)CC1 + [H],90.5
C-S,[CH3] + O=[S](=O)N1CCC(c2ccccc2)CC1,73.5
N-S,C[S](=O)=O + c1ccc(C2CC[N]CC2)cc1,72.9